Computed geometry (gas phase, Å, at the energy minimum)

C=C[C@@]1(OC(F)(F)F)C[C@@H]2[C@H]3CCOCC[C@]32C1, C13H17F3O2:

Rotational constants (GHz): 0.675, 0.309, 0.268

35
C=C[C@@]1(OC(F)(F)F)C[C@@H]2[C@H]3CCOCC[C@]32C1
C 0.317 1.079 2.593
C -0.353 -0.149 -1.069
H -2.588 0.864 0.855
H 2.068 -2.157 -2.678
H 2.459 0.445 -1.595
O 0.956 -2.165 -0.347
H 0.657 2.112 2.500
H 0.844 -1.652 -4.689
H -2.944 2.596 0.739
C 0.539 0.309 1.313
F -1.037 -2.546 0.580
C 1.196 -1.515 -2.630
H -0.399 2.932 0.489
C 0.522 -1.242 -3.744
O -1.916 2.093 2.372
H 2.851 -0.720 -0.326
C -2.174 1.871 1.000
H -0.494 0.421 -1.989
H -1.225 1.331 4.080
C -1.147 1.097 3.020
H 0.540 -0.763 1.441
H 1.944 1.797 0.439
H -1.281 2.326 -0.899
H -0.364 -0.623 -3.753
C -0.065 0.846 0.041
C 0.908 -1.002 -1.248
C -0.083 -2.999 -0.253
C -0.949 2.069 0.111
C 1.433 0.865 0.237
F -0.686 -3.253 -1.415
C 2.055 -0.103 -0.742
H -1.596 0.110 2.853
H 0.911 0.622 3.388
F 0.354 -4.147 0.249
H -1.251 -0.747 -0.921

C=C[C@@]1(OC(F)(F)F)CCNC1, C7H10F3NO:

Rotational constants (GHz): 1.267, 0.918, 0.678

22
C=C[C@@]1(OC(F)(F)F)CCNC1
F 1.153 -1.133 2.176
F 2.435 -0.788 0.491
C 1.651 -0.172 1.377
H 2.225 1.720 -0.787
N -1.538 -1.402 0.704
C -0.448 -1.341 -0.265
O 0.696 0.583 0.829
H 2.213 1.544 -2.627
H -0.808 -1.620 -1.259
H -2.022 0.351 1.794
H 0.355 -2.025 -0.006
H -1.282 1.849 0.061
H -1.872 0.768 -1.206
H -3.204 -0.091 0.563
C 1.770 1.302 -1.673
C -1.386 0.807 -0.231
H -1.160 -1.656 1.603
C -0.024 0.129 -0.353
C -2.140 -0.054 0.789
C 0.705 0.509 -1.603
F 2.411 0.606 2.134
H 0.267 0.111 -2.511

C=C[C@@]1(OC(F)(F)F)CN[C@@H]2CNCC[C@H]21, C10H15F3N2O:

Rotational constants (GHz): 1.004, 0.339, 0.316

31
C=C[C@@]1(OC(F)(F)F)CN[C@@H]2CNCC[C@H]21
H -0.206 0.014 3.538
C -1.553 1.150 -0.324
H -2.536 0.901 -0.720
C -0.813 -1.062 -1.434
C -0.345 1.182 -3.204
H 0.948 1.274 0.299
H 2.891 0.477 1.572
F -0.257 0.087 -3.969
H -2.331 0.556 1.495
F 0.255 2.168 -3.853
H 2.017 -0.726 3.529
H 2.419 -0.503 -0.615
C 0.563 0.252 0.201
C 0.418 0.209 2.666
C -0.355 -0.001 1.379
C -0.430 0.309 -0.961
N -1.464 0.923 1.134
H 1.385 -1.740 0.122
C -1.964 -1.675 -1.172
H -0.041 -1.584 -1.987
H -2.761 -1.197 -0.619
H 3.264 -1.251 1.638
C 1.734 -0.709 0.208
O 0.254 1.041 -2.016
C 2.451 -0.532 1.546
H -0.674 -1.050 1.356
H -1.357 2.196 -0.557
F -1.647 1.475 -3.106
N 1.520 -0.752 2.651
H -2.137 -2.687 -1.507
H 0.751 1.256 2.708

C=C[C@@]1(OC(F)(F)F)CN[C@H]2CNCC[C@@H]21, C10H15F3N2O:

Rotational constants (GHz): 0.869, 0.396, 0.360

31
C=C[C@@]1(OC(F)(F)F)CN[C@H]2CNCC[C@@H]21
H 0.856 3.719 2.021
N 1.218 -0.869 -1.524
C 0.159 -0.367 0.499
H 0.994 -0.901 -2.507
H -0.102 -3.383 -1.121
C 0.522 0.984 -0.120
O -0.713 1.470 -0.714
H 1.054 -0.680 1.053
H -0.949 0.083 2.301
C -0.003 -2.706 -0.272
N -1.194 -2.830 0.568
H -1.344 -3.796 0.820
C -1.046 -0.524 1.400
C -0.701 2.162 -1.852
C 1.036 1.971 0.879
H 2.536 0.512 -0.613
H 1.681 1.164 -1.997
C 0.055 -1.261 -0.723
H -1.951 -0.220 0.875
C -1.136 -2.005 1.772
C 1.578 0.509 -1.137
H 0.932 -2.949 0.254
F 0.247 3.103 -1.904
H 1.979 1.692 1.335
F -0.524 1.381 -2.932
H -0.270 -2.257 2.403
H -0.888 -1.038 -1.234
H -0.526 3.387 0.837
F -1.879 2.756 -1.986
C 0.418 3.084 1.265
H -2.037 -2.193 2.355